Proton affinities, computed (isolated molecules, 298.15 K, ±2 kJ/mol)

C=C(CC)c1nccs1

ion formed          atom  proton affinity (kJ/mol)
C=C(CC)c1[nH+]ccs1  N     932

C=C(N)C1CCCCN1

ion formed           atom  proton affinity (kJ/mol)
C=C(N)C1CCCC[NH2+]1  N     972
C=C([NH3+])C1CCCCN1  N     924

C=C(NN)N1CC1

ion formed         atom  proton affinity (kJ/mol)
C=C(NN)[NH+]1CC1   N     938
C=C(N[NH3+])N1CC1  N     905
C=C([NH2+]N)N1CC1  N     893

C=C(NO)C1CSCO1

ion formed           atom  proton affinity (kJ/mol)
C=C([NH2+]O)C1CSCO1  N     864
C=C(NO)C1CSC[OH+]1   O     837
C=C(NO)C1C[SH+]CO1   S     827

C=C(OC)C1(F)CCO1

ion formed            atom  proton affinity (kJ/mol)
C=C(OC)C1(F)CC[OH+]1  O     823
C=C([OH+]C)C1(F)CCO1  O     795

C=C(S)c1cc(S)co1

ion formed             atom  proton affinity (kJ/mol)
C=C([SH2+])c1cc(S)co1  S     773
C=C(S)c1cc([SH2+])co1  S     769

C=C(SCN)C1CC1

ion formed          atom  proton affinity (kJ/mol)
C=C(SC[NH3+])C1CC1  N     903
C=C([SH+]CN)C1CC1   S     861

C=CC(O)c1nncs1

ion formed          atom  proton affinity (kJ/mol)
C=CC(O)c1[nH+]ncs1  N     914
C=CC(O)c1n[nH+]cs1  N     905

C=CC(O)c1nnns1

ion formed           atom  proton affinity (kJ/mol)
C=CC(O)c1[nH+]nns1   N     865
C=CC(O)c1n[nH+]ns1   N     857
C=CC(O)c1nn[nH+]s1   N     829
C=CC([OH2+])c1nnns1  O     781

C=CC1(C(N)=O)CCC1

ion formed             atom  proton affinity (kJ/mol)
C=CC1(C(N)=[OH+])CCC1  O     899

C=CC1(C)CCCN1

ion formed          atom  proton affinity (kJ/mol)
C=CC1(C)CCC[NH2+]1  N     963